## Conformers, calculated (gas phase, atoms numbered as in the SMILES, hydrogens last, ±0.1 kcal/mol)

### CN([C@H]1CC[C@H](C(N)=O)O1)[C@H]1C[C@@H]2CCC[C@@H]21

conformer	shape	energy above the lowest (kcal/mol)
1	C1-N2-C3-C4 -59°; C5-C6-C7-N8 -110°; C6-C7-N8-H27 -177°; C1-N2-C11-C12 -45°	0.00
2	C1-N2-C3-C4 -57°; C5-C6-C7-N8 -113°; C6-C7-N8-H27 -8°; C1-N2-C11-C12 -45°	0.00
3	C1-N2-C3-C4 -63°; C5-C6-C7-N8 -107°; C6-C7-N8-H27 -9°; C1-N2-C11-C12 68°	0.02
4	C1-N2-C3-C4 -61°; C5-C6-C7-N8 -109°; C6-C7-N8-H27 -177°; C1-N2-C11-C12 68°	0.06
5	C1-N2-C3-C4 -56°; C5-C6-C7-N8 -112°; C6-C7-N8-H27 -10°; C1-N2-C11-C12 -45°	2.06

### CN([C@H]1CC[C@H](C(N)=O)O1)[C@@H]1C[C@H]2CCC[C@@H]21

conformer	shape	energy above the lowest (kcal/mol)
1	C1-N2-C3-C4 -65°; C5-C6-C7-N8 -109°; C6-C7-N8-H27 -10°; C1-N2-C11-C12 169°	0.00
2	C1-N2-C3-C4 -61°; C5-C6-C7-N8 -109°; C6-C7-N8-H27 -176°; C1-N2-C11-C12 169°	0.12
3	C1-N2-C3-C4 -50°; C5-C6-C7-N8 -127°; C6-C7-N8-H27 -8°; C1-N2-C11-C12 -67°	1.36
4	C1-N2-C3-C4 178°; C5-C6-C7-N8 -111°; C6-C7-N8-H27 -176°; C1-N2-C11-C12 -42°	1.48

### CN([C@H]1CC[C@@H](C(N)=O)O1)[C@H]1C[C@H]2CCC[C@H]21

conformer	shape	energy above the lowest (kcal/mol)
1	C1-N2-C3-C4 58°; C5-C6-C7-N8 101°; C6-C7-N8-H27 -11°; C1-N2-C11-C12 -173°; hydrogen bond N8-H···N2 2.09 Å	0.00
2	C1-N2-C3-C4 -69°; C5-C6-C7-N8 121°; C6-C7-N8-H27 174°; C1-N2-C11-C12 58°	0.52
3	C1-N2-C3-C4 -65°; C5-C6-C7-N8 124°; C6-C7-N8-H27 2°; C1-N2-C11-C12 63°	1.88

### c1ccc2c(c1)C[C@H]1COCN[C@@H]21

conformer	shape	energy above the lowest (kcal/mol)
1	C7 on C8 axial; C4 on C13 equatorial	0.00
2	differs in other angles	0.15
3	differs in other angles	3.47

### N#Cc1cccc(OCc2ccccc2)c1

conformer	shape	energy above the lowest (kcal/mol)
1	C6-C7-O8-C9 -176°; C7-O8-C9-C10 -73°; O8-C9-C10-C11 148°	0.00
2	C6-C7-O8-C9 1°; C7-O8-C9-C10 -72°; O8-C9-C10-C11 153°	0.27
3	C6-C7-O8-C9 -180°; C7-O8-C9-C10 -180°; O8-C9-C10-C11 -89°	0.65
4	C6-C7-O8-C9 180°; C7-O8-C9-C10 179°; O8-C9-C10-C11 122°	0.70
5	C6-C7-O8-C9 0°; C7-O8-C9-C10 179°; O8-C9-C10-C11 123°	1.04

### C=C(/C=C/C1CC1)NC(C)=O

conformer	shape	energy above the lowest (kcal/mol)
1	C1-C2-C3-C4 -171°; C3-C4-C5-C6 91°; C1-C2-N8-C9 4°; C2-N8-C9-C10 -176°	0.00
2	C1-C2-C3-C4 -40°; C3-C4-C5-C6 -16°; C1-C2-N8-C9 -6°; C2-N8-C9-C10 178°	1.65
3	C1-C2-C3-C4 40°; C3-C4-C5-C6 -92°; C1-C2-N8-C9 6°; C2-N8-C9-C10 177°	2.06
4	C1-C2-C3-C4 -40°; C3-C4-C5-C6 93°; C1-C2-N8-C9 -3°; C2-N8-C9-C10 177°	2.09
5	C1-C2-C3-C4 -38°; C3-C4-C5-C6 21°; C1-C2-N8-C9 156°; C2-N8-C9-C10 -179°	2.42